Conformers, calculated (gas phase, atoms numbered as in the SMILES, hydrogens last, ±0.4 kJ/mol)

C[C@@H]1C[C@@H]2SCCC[C@@H]2N[C@]1(C)C(=O)C/C=N/c1cccs1

| conformer | shape | ΔE (kJ/mol) |
| --- | --- | --- |
| 1 | N10-C11-C13-O14 170°; C11-C13-C15-C16 -85°; C13-C15-C16-N17 96°; C16-N17-C18-C19 175°; hydrogen bond N10-H···N17 2.29 Å | 0.00 |
| 2 | N10-C11-C13-O14 165°; C11-C13-C15-C16 -79°; C13-C15-C16-N17 105°; C16-N17-C18-C19 -178° | 0.16 |
| 3 | N10-C11-C13-O14 141°; C11-C13-C15-C16 -155°; C13-C15-C16-N17 120°; C16-N17-C18-C19 -178° | 3.85 |
| 4 | N10-C11-C13-O14 -35°; C11-C13-C15-C16 169°; C13-C15-C16-N17 126°; C16-N17-C18-C19 36°; hydrogen bond N10-H···O14 2.10 Å | 5.54 |
| 5 | N10-C11-C13-O14 166°; C11-C13-C15-C16 -77°; C13-C15-C16-N17 88°; C16-N17-C18-C19 23°; hydrogen bond N10-H···N17 2.12 Å | 7.27 |

C=Cc1c[nH]c2cc(N)ccc12

| conformer | shape | ΔE (kJ/mol) |
| --- | --- | --- |
| 1 | C1-C2-C3-C4 179°; C7-C8-N9-H19 -155° | 0.00 |
| 2 | C1-C2-C3-C4 0°; C7-C8-N9-H19 -155° | 4.16 |

CC(=O)/C=C(\O)C(N)=O

| conformer | shape | ΔE (kJ/mol) |
| --- | --- | --- |
| 1 | C1-C2-C4-C5 180°; C4-C5-O6-H14 0°; C4-C5-C7-N8 180°; C5-C7-N8-H15 -179°; hydrogen bond O6-H···O3 1.65 Å | 0.00 |
| 2 | C1-C2-C4-C5 0°; C4-C5-O6-H14 -180°; C4-C5-C7-N8 0°; C5-C7-N8-H15 -180°; hydrogen bond O6-H···O9 1.89 Å | 30.17 |